Effects of one substituent, calculated (isolated molecules, 298.15 K, machine-learned potential, ±1.9 kJ/mol)

Bond dissociation enthalpy

substituent: molecule; product; bond dissociation enthalpy (kJ/mol)
dihydroxyboryl: C=CC[SiH2]OCB(O)O; C=CC[SiH]OCB(O)O + [H]; 386.4
dimethylphosphino: C=CC[SiH2]OCP(C)C; C=CC[SiH]OCP(C)C + [H]; 389.2
methoxymethyl: C=CC[SiH2]OCCOC; C=CC[SiH]OCCOC + [H]; 389.7
H: C=CC[SiH2]OC; C=CC[SiH]OC + [H]; 389.9
4-methylphenyl: C=CC[SiH2]OCc1ccc(C)cc1; C=CC[SiH]OCc1ccc(C)cc1 + [H]; 391.2
trifluoromethyl: C=CC[SiH2]OCC(F)(F)F; C=CC[SiH]OCC(F)(F)F + [H]; 391.6
silyl: C=CC[SiH2]OC[SiH3]; C=CC[SiH]OC[SiH3] + [H]; 392.1
methylthio: C=CC[SiH2]OCSC; C=CC[SiH]OCSC + [H]; 392.6

Deprotonation enthalpy

substituent: molecule; product; deprotonation enthalpy (kJ/mol)
hydroxymethyl: CC#CCC(=O)SCCO; CC#C[CH-]C(=O)SCCO; 1421.1
difluoromethyl: CC#CCC(=O)SCC(F)F; CC#C[CH-]C(=O)SCC(F)F; 1422.2
4-chlorophenyl: CC#CCC(=O)SCc1ccc(Cl)cc1; CC#C[CH-]C(=O)SCc1ccc(Cl)cc1; 1431.3
2-oxopropyl: CC#CCC(=O)SCCC(C)=O; CC#C[CH-]C(=O)SCCC(C)=O; 1434.4
2-thienyl: CC#CCC(=O)SCc1cccs1; CC#C[CH-]C(=O)SCc1cccs1; 1438.7
amino: CC#CCC(=O)SCN; CC#C[CH-]C(=O)SCN; 1443.0
H: CC#CCC(=O)SC; CC#C[CH-]C(=O)SC; 1457.4

formyl: NCCNCC=O; NCCN[CH-]C=O; 1481.8
nitro: NCCNC[N+](=O)[O-]; NCCN[CH-][N+](=O)[O-]; 1483.4
acetyl: CC(=O)CNCCN; CC(=O)[CH-]NCCN; 1494.0
carboxy: NCCNCC(=O)O; NCCN[CH-]C(=O)O; 1518.5
methoxycarbonyl: COC(=O)CNCCN; COC(=O)[CH-]NCCN; 1527.0
methylsulfonyl: CS(=O)(=O)CNCCN; CS(=O)(=O)[CH-]NCCN; 1537.0
carbamoyl: NCCNCC(N)=O; NCCN[CH-]C(N)=O; 1550.8
cyano: N#CCNCCN; N#C[CH-]NCCN; 1551.9